Calculated enthalpies of isomers (gas phase, 298.15 K):

**C15H15N (±0.011 eV)**

isomer: relative enthalpy (eV)
- Cc1ccc([C@H]2N[C@@H]2c2ccccc2)cc1: 0.000
- Cc1ccc([C@H]2N[C@H]2c2ccccc2)cc1: 0.018

**C16H22O (±0.03 eV)**

- CC(=O)C[C@@H]1CC[C@@H](Cc2ccccc2)CC1: 0.000
- CC(C)(C)[C@H]1CCC=C[C@H]1Oc1ccccc1: 1.016
- c1ccc(O[C@@H]2CC[C@@H](C3CCC3)CC2)cc1: 1.279
- COc1ccc([C@@H]2CC[C@@H](C3CC3)CC2)cc1: 1.408
- COc1ccc([C@H]2CC[C@@H](C3CCC3)C2)cc1: 1.589
- C=C[C@H](CCO)C[C@@H](C=C)c1ccc(C)cc1: 1.676
- C=C[C@H](Cc1ccccc1)OC/C=C/C(C)C: 1.893
- C=C[C@@H](C[C@@H](C=C)C(C)C)Oc1ccccc1: 1.933

**C10H12BrN (±0.01 eV)**

- C/N=C(\Br)CCc1ccccc1: 0.000
- C/N=C(/Br)CCc1ccccc1: 0.198

**C14H24N2O4S (±0.013 eV)**

- CN[C@]1(S(=O)(=O)[C@H]2CC[C@H]3CCCC[C@@H]32)CCN1C(=O)O: 0.000
- CN[C@]1(S(=O)(=O)[C@H]2CC[C@@H]3CCCC[C@@H]32)CCN1C(=O)O: 0.048
- CN[C@]1(S(=O)(=O)[C@@H]2CC[C@H]3CCCC[C@H]32)CCN1C(=O)O: 0.082
- CN[C@]1(S(=O)(=O)[C@H]2CC[C@@H]3CCCC[C@H]32)CCN1C(=O)O: 0.134

**C7H7ClO2 (±0.009 eV)**

- CC#CC(=O)/C=C/[C@H](O)Cl: 0.000
- CC#CC(=O)/C=C\[C@H](O)Cl: 0.026

**C15H13N3OS (±0.013 eV)**

- O[C@H](c1cccc2ncccc12)[C@H]1Cc2nnsc2C1: 0.000
- O[C@H](c1cccc2ncccc12)[C@@H]1Cc2nnsc2C1: 0.013

**C12H18F2O2 (±0.011 eV)**

- COC(=O)C(F)(F)[C@]12CCCC[C@H]1CCC2: 0.000
- COC(=O)C(F)(F)[C@]12CCCC[C@@H]1CCC2: 0.188

**C5H9NO2 (±0.008 eV)**

- NC[C@H](O)/C=C/C=O: 0.000
- NC[C@H](O)/C=C\C=O: 0.093